**Reaction enthalpies from bond strengths, computed (isolated molecules, 298.15 K, bond dissociation enthalpies in kJ/mol, ±3 kJ/mol)**

NC(=O)c1cc(C(CS)C2CNCO2)c(C(=O)O)cc1S + hydrogen chloride, Cl -> NC(=O)c1cc(C(CS)C2CNCO2)c(C(=O)O)c(Cl)c1S + hydrogen, [H][H]
Broken: C-H in NC(=O)c1cc(C(CS)C2CNCO2)c(C(=O)O)cc1S 476.0, Cl-H in hydrogen chloride, Cl 431.1
Formed: C-Cl in NC(=O)c1cc(C(CS)C2CNCO2)c(C(=O)O)c(Cl)c1S 394.5, H-H in hydrogen, [H][H] 435.4
ΔH = 907.1 - 829.9 = 77.2 kJ/mol